**Electron affinities of radicals, computed (isolated molecules, 298.15 K, ±2 kJ/mol)**

radical: anion; electron affinity (kJ/mol)
NC(=O)[C]1CCC(CO)CC1: NC(=O)[C-]1CCC(CO)CC1; 145
N#C[C]1CCC(F)CC1: N#C[C-]1CCC(F)CC1; 146
NC(=O)[C]1CCC(C(N)=O)CC1: NC(=O)[C-]1CCC(C(N)=O)CC1; 152
N#C[C]1CCC(C(F)(F)F)CC1: N#C[C-]1CCC(C(F)(F)F)CC1; 156
N#C[C]1CCC(C#N)CC1: N#C[C-]1CCC(C#N)CC1; 166
FC1CCC([S])CC1: FC1CCC([S-])CC1; 221
[NH]C(=O)C1CCC(CO)CC1: [NH-]C(=O)C1CCC(CO)CC1; 292